Computed conformers of c1ccc(CN[C@@H]2CCCCC[C@H]3CCN[C@@H]32)cc1 (isolated molecules, atoms numbered as in the SMILES, hydrogens last, from a machine-learned potential, ±0.004 eV)

conformer  shape                                                                                   ΔE (eV)
1          C3-C4-C5-N6 129°; C4-C5-N6-C7 -50°; C5-N6-C7-C8 -66°                                    0.000
2          C3-C4-C5-N6 115°; C4-C5-N6-C7 -53°; C5-N6-C7-C8 -70°                                    0.002
3          C3-C4-C5-N6 114°; C4-C5-N6-C7 -53°; C5-N6-C7-C8 -73°; hydrogen bond N6-H···N16 2.26 Å   0.010
4          C3-C4-C5-N6 139°; C4-C5-N6-C7 -175°; C5-N6-C7-C8 -74°                                   0.012
5          C3-C4-C5-N6 130°; C4-C5-N6-C7 -174°; C5-N6-C7-C8 -72°; hydrogen bond N6-H···N16 2.28 Å  0.024